**Conformers of CC#C[C@@H]1C(=O)OC[C@H]1[N+](=O)[O-], calculated (isolated molecules, atoms numbered as in the SMILES, hydrogens last, ±0.4 kJ/mol)**

conformer,shape,ΔE (kJ/mol)
1,C8-C9-N10-O11 92°,0.0
2,C8-C9-N10-O11 -114°,1.2